**Computed bond lengths and angles (isolated molecules, atoms numbered as in the SMILES, hydrogens last)**

O=C(O)CC1=CCCS1(=O)=O

bond: length (Å)
O1=C2: 1.202
C2-O3: 1.346
C2-C4: 1.504
C4-C5: 1.490
C5=C6: 1.331
C6-C7: 1.508
C7-C8: 1.529
C8-S9: 1.787
S9=O10: 1.435
S9=O11: 1.436
S9-C5: 1.765

angle: value (degrees)
O1-C2-O3: 122.7
O1-C2-C4: 127.3
O3-C2-C4: 110.0
C2-C4-C5: 116.1
C4-C5-C6: 133.5
C4-C5-S9: 115.8
C6-C5-S9: 110.7
C5-C6-C7: 116.6
C6-C7-C8: 108.0
C7-C8-S9: 105.6
C8-S9-O10: 111.2
C8-S9-O11: 110.1
C8-S9-C5: 94.6
O10-S9-O11: 119.0

CSc1nc(N(C)C)c[nH]1

bond: length (Å)
C1-S2: 1.798
S2-C3: 1.745
C3:N4: 1.313
N4:C5: 1.380
C5-N6: 1.390
N6-C7: 1.453
N6-C8: 1.445
C5:C9: 1.371
C9:N10: 1.391
N10:C3: 1.352

angle: value (degrees)
C1-S2-C3: 98.4
S2-C3-N4: 126.4
S2-C3-N10: 121.4
N4-C3-N10: 112.2
C3-N4-C5: 105.2
N4-C5-N6: 120.5
N4-C5-C9: 110.7
N6-C5-C9: 128.8
C5-N6-C7: 114.5
C5-N6-C8: 113.5
C7-N6-C8: 113.2
C5-C9-N10: 104.7
C9-N10-C3: 107.2